A relaxed molecule: calculated positions (nm); atoms in the order of the SMILES, hydrogens last

## CC(=O)N[C@@H]1C(=O)NC(=O)[C@@H]1C(F)(F)F

Bonds of each atom but hydrogen, with their lengths:
C1: C2 0.1504, H16 0.1087, H17 0.1087, H18 0.1087
C2: C1 0.1504, O3 0.1217, N4 0.1365
O3: C2 0.1217
N4: C2 0.1365, C5 0.1429, H19 0.1006
C5: N4 0.1429, C6 0.1521, C11 0.1540, H20 0.1095
C6: C5 0.1521, O7 0.1202, N8 0.1378
O7: C6 0.1202
N8: C6 0.1378, C9 0.1389, H21 0.1007
C9: N8 0.1389, O10 0.1199, C11 0.1532
O10: C9 0.1199
C11: C5 0.1540, C9 0.1532, C12 0.1520, H22 0.1086
C12: C11 0.1520, F13 0.1343, F14 0.1330, F15 0.1330
F13: C12 0.1343
F14: C12 0.1330
F15: C12 0.1330

Double bonds: C2=O3, C6=O7, C9=O10

atom x y z
C1 -0.1980 -0.1677 -0.2150
C2 -0.1460 -0.0478 -0.1406
O3 -0.2125 0.0522 -0.1207
N4 -0.0182 -0.0569 -0.0936
C5 0.0418 0.0591 -0.0357
C6 0.1934 0.0469 -0.0346
O7 0.2614 -0.0133 -0.1134
N8 0.2376 0.1202 0.0734
C9 0.1369 0.1601 0.1603
O10 0.1517 0.2299 0.2566
C11 0.0071 0.0963 0.1097
C12 -0.0264 -0.0240 0.1963
F13 0.0673 -0.1194 0.1841
F14 -0.0331 0.0094 0.3249
F15 -0.1433 -0.0777 0.1627
H16 -0.1264 -0.2494 -0.2192
H17 -0.2240 -0.1371 -0.3160
H18 -0.2888 -0.2018 -0.1659
H19 0.0433 -0.1301 -0.1250
H20 0.0173 0.1467 -0.0966
H21 0.3350 0.1385 0.0914
H22 -0.0757 0.1662 0.1173